# Computed enthalpies of isomers (isolated molecules, 298.15 K, from a machine-learned potential, ±1.2 kJ/mol)

## C13H21NO2S3

isomer: ΔH relative to the lowest isomer listed (kJ/mol)
O=C(N[C@@H]1CCO[C@@H]2SCSC[C@H]21)[C@@H]1CCCCS1: 0
O=C(N[C@@H]1CCO[C@@H]2SCSC[C@H]21)[C@H]1CCCCS1: 7
O=C(N[C@@H]1CCO[C@@H]2SCSC[C@@H]21)[C@H]1CCCCS1: 9
O=C(N[C@@H]1CCO[C@H]2SCSC[C@@H]12)[C@@H]1CCCCS1: 10

## C14H17NO3

C=C(CO/C=C\c1ccc([N+](=O)[O-])cc1)C(C)C: 0
C=C(CO/C=C/c1ccc([N+](=O)[O-])cc1)C(C)C: 4

## C14H20O2S

CS(=O)(=O)[C@@H]1CCC[C@H](Cc2ccccc2)C1: 0
CS(=O)(=O)[C@@H]1CCC[C@@H](Cc2ccccc2)C1: 6

## C10H17N3O2S

OC[C@@H]1CC[C@H]([C@@H](O)c2cnsn2)CCN1: 0
OC[C@@H]1CC[C@H]([C@H](O)c2cnsn2)CCN1: 0
OC[C@@H]1CC[C@@H]([C@H](O)c2cnsn2)CCN1: 1
OC[C@@H]1CC[C@@H]([C@@H](O)c2cnsn2)CCN1: 3

## C11H9F6NO

FC(F)(F)O[C@@H]1C[C@@H](C(F)(F)F)Cc2ncccc21: 0
FC(F)(F)O[C@@H]1C[C@H](C(F)(F)F)Cc2ncccc21: 3

## C17H29NO2S3

O=C[C@@H]1S[C@H]2C[C@@H](CCO)CNCC[C@]2(CSC2CCCC2)S1: 0
O=C[C@@H]1S[C@@H]2C[C@@H](CCO)CNCC[C@]2(CSC2CCCC2)S1: 4
O=C[C@@H]1S[C@@H]2C[C@@H](CCO)CNCC[C@@]2(CSC2CCCC2)S1: 5
O=C[C@@H]1S[C@@H]2C[C@H](CCO)CNCC[C@@]2(CSC2CCCC2)S1: 8

## C12H16O

CCCO/C=C/Cc1ccccc1: 0
CCCO/C=C\Cc1ccccc1: 4

## C13H17FN4O2

C=C[C@@]1(O)[C@@H](C#Cc2nnn[nH]2)CCC[C@@H](F)[C@@H]1OC: 0
C=C[C@@]1(O)[C@H](C#Cc2nnn[nH]2)CCC[C@@H](F)[C@H]1OC: 6
C=C[C@@]1(O)[C@H](C#Cc2nnn[nH]2)CCC[C@H](F)[C@@H]1OC: 9
C=C[C@@]1(O)[C@H](C#Cc2nnn[nH]2)CCC[C@@H](F)[C@@H]1OC: 17